## Calculated acidities (gas phase, 298.15 K, ±0.6 kcal/mol)

### CS(=O)(=O)C1CCNC1N=Cc1nccnn1

| ion formed | atom | deprotonation enthalpy (kcal/mol) |
| --- | --- | --- |
| CS(=O)(=O)[C-]1CCNC1N=Cc1nccnn1 | C | 360.4 |
| [CH2-]S(=O)(=O)C1CCNC1N=Cc1nccnn1 | C | 362.9 |
| CS(=O)(=O)C1CC[N-]C1N=Cc1nccnn1 | N | 365.3 |

### O=C(Cc1ccccc1)OP(=O)(O)O

| ion formed | atom | deprotonation enthalpy (kcal/mol) |
| --- | --- | --- |
| O=C(Cc1ccccc1)OP(=O)([O-])O | O | 319.3 |
| O=C([CH-]c1ccccc1)OP(=O)(O)O | C | 326.4 |

### C=CCC(=O)O

| ion formed | atom | deprotonation enthalpy (kcal/mol) |
| --- | --- | --- |
| C=CCC(=O)[O-] | O | 343.1 |
| C=C[CH-]C(=O)O | C | 353.4 |

### C=C(COC=C[Si](C)(C)C)S(C)=O

| ion formed | atom | deprotonation enthalpy (kcal/mol) |
| --- | --- | --- |
| C=C(COC=C[Si](C)(C)C)S([CH2-])=O | C | 366.4 |